Computed conformers (isolated molecules, atoms numbered as in the SMILES, hydrogens last, ±0.004 eV)

**Cc1ccc(CN(C)/C=C\S(C)(=O)=O)cc1**

{"conformer": "1", "shape": "C4-C5-C6-N7 19°; C5-C6-N7-C8 74°; C6-N7-C9-C10 160°; C9-C10-S11-C12 -152°", "energy_above_the_lowest_ev": 0.000}
{"conformer": "2", "shape": "C4-C5-C6-N7 160°; C5-C6-N7-C8 -73°; C6-N7-C9-C10 -160°; C9-C10-S11-C12 153°", "energy_above_the_lowest_ev": 0.001}
{"conformer": "3", "shape": "C4-C5-C6-N7 -158°; C5-C6-N7-C8 71°; C6-N7-C9-C10 161°; C9-C10-S11-C12 104°", "energy_above_the_lowest_ev": 0.013}
{"conformer": "4", "shape": "C4-C5-C6-N7 25°; C5-C6-N7-C8 75°; C6-N7-C9-C10 -8°; C9-C10-S11-C12 83°", "energy_above_the_lowest_ev": 0.025}
{"conformer": "5", "shape": "C4-C5-C6-N7 148°; C5-C6-N7-C8 -66°; C6-N7-C9-C10 -177°; C9-C10-S11-C12 -174°", "energy_above_the_lowest_ev": 0.049}

**C=CCC(=O)C(=O)c1ccc(N)cc1**

{"conformer": "1", "shape": "C1-C2-C3-C4 111°; C2-C3-C4-O5 -125°; C3-C4-C6-O7 35°; C4-C6-C8-C9 -172°; C10-C11-N12-H22 23°", "energy_above_the_lowest_ev": 0.000}
{"conformer": "2", "shape": "C1-C2-C3-C4 103°; C2-C3-C4-O5 106°; C3-C4-C6-O7 -40°; C4-C6-C8-C9 -9°; C10-C11-N12-H22 -159°", "energy_above_the_lowest_ev": 0.002}
{"conformer": "3", "shape": "C1-C2-C3-C4 127°; C2-C3-C4-O5 7°; C3-C4-C6-O7 -36°; C4-C6-C8-C9 176°; C10-C11-N12-H22 -24°", "energy_above_the_lowest_ev": 0.007}
{"conformer": "4", "shape": "C1-C2-C3-C4 130°; C2-C3-C4-O5 4°; C3-C4-C6-O7 39°; C4-C6-C8-C9 -176°; C10-C11-N12-H22 159°", "energy_above_the_lowest_ev": 0.016}

**C=CC[Si@@](C)(CC(C)(C)CCl)c1ncnc(S(N)(=O)=O)n1**

{"conformer": "1", "shape": "C1-C2-C3-Si4 99°; C2-C3-Si4-C5 52°; C3-Si4-C6-C7 -174°; Si4-C6-C7-C8 68°; C6-C7-C10-Cl11 -59°", "energy_above_the_lowest_ev": 0.000}
{"conformer": "2", "shape": "C1-C2-C3-Si4 101°; C2-C3-Si4-C5 54°; C3-Si4-C6-C7 -171°; Si4-C6-C7-C8 -172°; C6-C7-C10-Cl11 -61°", "energy_above_the_lowest_ev": 0.000}
{"conformer": "3", "shape": "C1-C2-C3-Si4 101°; C2-C3-Si4-C5 62°; C3-Si4-C6-C7 -177°; Si4-C6-C7-C8 -48°; C6-C7-C10-Cl11 63°", "energy_above_the_lowest_ev": 0.033}
{"conformer": "4", "shape": "C1-C2-C3-Si4 99°; C2-C3-Si4-C5 -65°; C3-Si4-C6-C7 54°; Si4-C6-C7-C8 -68°; C6-C7-C10-Cl11 57°", "energy_above_the_lowest_ev": 0.061}
{"conformer": "5", "shape": "C1-C2-C3-Si4 -108°; C2-C3-Si4-C5 52°; C3-Si4-C6-C7 46°; Si4-C6-C7-C8 -74°; C6-C7-C10-Cl11 178°", "energy_above_the_lowest_ev": 0.074}

**[N-]=[N+]=NCOC(F)(F)F**

{"conformer": "1", "shape": "N2-N3-C4-O5 -65°; N3-C4-O5-C6 -87°; C4-O5-C6-F7 59°", "energy_above_the_lowest_ev": 0.000}
{"conformer": "2", "shape": "N2-N3-C4-O5 93°; N3-C4-O5-C6 -95°; C4-O5-C6-F7 -64°", "energy_above_the_lowest_ev": 0.008}
{"conformer": "3", "shape": "N2-N3-C4-O5 68°; N3-C4-O5-C6 178°; C4-O5-C6-F7 -60°", "energy_above_the_lowest_ev": 0.033}
{"conformer": "4", "shape": "N2-N3-C4-O5 -180°; N3-C4-O5-C6 -180°; C4-O5-C6-F7 -60°", "energy_above_the_lowest_ev": 0.163}

**COC(=O)[C@@H]1C[C@@H]2[C@@H]3NCO[C@@H]3CCN[C@@H]21**

{"conformer": "1", "shape": "C1-O2-C3-O4 0°; O2-C3-C5-C6 -35°; hydrogen bond N9-H···N15 2.15 Å; hydrogen bond N15-H···O4 2.18 Å", "energy_above_the_lowest_ev": 0.000}
{"conformer": "2", "shape": "C1-O2-C3-O4 0°; O2-C3-C5-C6 -29°; hydrogen bond N9-H···N15 2.15 Å; hydrogen bond N15-H···O4 2.20 Å", "energy_above_the_lowest_ev": 0.001}
{"conformer": "3", "shape": "C1-O2-C3-O4 1°; O2-C3-C5-C6 169°; hydrogen bond N9-H···N15 2.18 Å", "energy_above_the_lowest_ev": 0.023}

**COC(=O)[C@@H]1C[C@@H]2[C@H]3NCO[C@@H]3CCN[C@@H]21**

{"conformer": "1", "shape": "C1-O2-C3-O4 0°; O2-C3-C5-C6 -33°; hydrogen bond N15-H···O4 2.20 Å", "energy_above_the_lowest_ev": 0.000}
{"conformer": "2", "shape": "C1-O2-C3-O4 0°; O2-C3-C5-C6 -38°; hydrogen bond N15-H···O4 2.18 Å", "energy_above_the_lowest_ev": 0.000}
{"conformer": "3", "shape": "C1-O2-C3-O4 0°; O2-C3-C5-C6 162°", "energy_above_the_lowest_ev": 0.029}
{"conformer": "4", "shape": "C1-O2-C3-O4 3°; O2-C3-C5-C6 -179°", "energy_above_the_lowest_ev": 0.035}